**Calculated effects of one substituent (isolated molecules, 298.15 K, ±0.02 eV)**

Bond dissociation enthalpy:

substituent: molecule, product, bond dissociation enthalpy (eV)
- trifluoromethyl: CC(C)(C)CC(O)CC(F)(F)F, CC(C)(C)CC(O)[CH]C(F)(F)F + [H], 4.448
- methylthio: CSCC(O)CC(C)(C)C, CS[CH]C(O)CC(C)(C)C + [H], 4.115
- vinyl: C=CCC(O)CC(C)(C)C, C=C[CH]C(O)CC(C)(C)C + [H], 3.795
- H: CC(O)CC(C)(C)C, [CH2]C(O)CC(C)(C)C + [H], 4.420
- mercapto: CC(C)(C)CC(O)CS, CC(C)(C)CC(O)[CH]S + [H], 4.153
- acetyl: CC(=O)CC(O)CC(C)(C)C, CC(=O)[CH]C(O)CC(C)(C)C + [H], 4.079
- isopropyl: CC(C)CC(O)CC(C)(C)C, CC(C)[CH]C(O)CC(C)(C)C + [H], 4.332
- hydroxymethyl: CC(C)(C)CC(O)CCO, CC(C)(C)CC(O)[CH]CO + [H], 4.391
- methyl: CCC(O)CC(C)(C)C, C[CH]C(O)CC(C)(C)C + [H], 4.292
- cyclopropyl: CC(C)(C)CC(O)CC1CC1, CC(C)(C)CC(O)[CH]C1CC1 + [H], 4.242
- chloro: CC(C)(C)CC(O)CCl, CC(C)(C)CC(O)[CH]Cl + [H], 4.315
- formyl: CC(C)(C)CC(O)CC=O, CC(C)(C)CC(O)[CH]C=O + [H], 4.018
- tert-butyl: CC(C)(C)CC(O)CC(C)(C)C, CC(C)(C)[CH]C(O)CC(C)(C)C + [H], 4.256
- phenyl: CC(C)(C)CC(O)Cc1ccccc1, CC(C)(C)CC(O)[CH]c1ccccc1 + [H], 3.907
- bromo: CC(C)(C)CC(O)CBr, CC(C)(C)CC(O)[CH]Br + [H], 4.363
- benzyl: CC(C)(C)CC(O)CCc1ccccc1, CC(C)(C)CC(O)[CH]Cc1ccccc1 + [H], 4.331
- aminomethyl: CC(C)(C)CC(O)CCN, CC(C)(C)CC(O)[CH]CN + [H], 4.381
- dimethylamino: CN(C)CC(O)CC(C)(C)C, CN(C)[CH]C(O)CC(C)(C)C + [H], 4.098
- ethyl: CCCC(O)CC(C)(C)C, CC[CH]C(O)CC(C)(C)C + [H], 4.322
- cyano: CC(C)(C)CC(O)CC#N, CC(C)(C)CC(O)[CH]C#N + [H], 4.118

Proton affinity:

substituent: molecule, product, proton affinity (eV)
- methyl: Cc1ccc(C)nn1, Cc1ccc(C)[nH+]n1, 9.870
- bromo: Cc1ccc(Br)nn1, Cc1ccc(Br)[nH+]n1, 9.473
- hydroxymethyl: Cc1ccc(CO)nn1, Cc1ccc(CO)[nH+]n1, 9.896
- vinyl: C=Cc1ccc(C)nn1, C=Cc1ccc(C)n[nH+]1, 9.850
- chloro: Cc1ccc(Cl)nn1, Cc1ccc(Cl)[nH+]n1, 9.428
- methoxycarbonyl: COC(=O)c1ccc(C)nn1, COC(=O)c1ccc(C)n[nH+]1, 9.752
- methoxy: COc1ccc(C)nn1, COc1ccc(C)n[nH+]1, 9.732
- cyano: Cc1ccc(C#N)nn1, Cc1ccc(C#N)[nH+]n1, 9.051
- ethynyl: C#Cc1ccc(C)nn1, C#Cc1ccc(C)n[nH+]1, 9.696
- hydroxy: Cc1ccc(O)nn1, Cc1ccc(O)[nH+]n1, 9.517
- carboxy: Cc1ccc(C(=O)O)nn1, Cc1ccc(C(=O)O)[nH+]n1, 9.426
- dimethylamino: Cc1ccc(N(C)C)nn1, Cc1ccc(N(C)C)[nH+]n1, 10.256
- acetyl: CC(=O)c1ccc(C)nn1, CC(=O)c1ccc(C)n[nH+]1, 9.563
- phenyl: Cc1ccc(-c2ccccc2)nn1, Cc1ccc(-c2ccccc2)[nH+]n1, 9.988
- benzyl: Cc1ccc(Cc2ccccc2)nn1, Cc1ccc(Cc2ccccc2)[nH+]n1, 10.088
- H: Cc1cccnn1, Cc1ccc[nH+]n1, 9.649
- trifluoromethyl: Cc1ccc(C(F)(F)F)nn1, Cc1ccc(C(F)(F)F)[nH+]n1, 9.234
- methylsulfonyl: Cc1ccc(S(C)(=O)=O)nn1, Cc1ccc(S(C)(=O)=O)[nH+]n1, 9.330
- formyl: Cc1ccc(C=O)nn1, Cc1ccc(C=O)[nH+]n1, 9.373
- tert-butyl: Cc1ccc(C(C)(C)C)nn1, Cc1ccc(C(C)(C)C)[nH+]n1, 10.039

- benzyl: NCC1CCN(Cc2ccccc2)CC1, NCC1CC[NH+](Cc2ccccc2)CC1, 10.360
- phenyl: NCC1CCN(c2ccccc2)CC1, NCC1CC[NH+](c2ccccc2)CC1, 10.429
- methoxy: CON1CCC(CN)CC1, CO[NH+]1CCC(CN)CC1, 9.902
- trifluoromethyl: NCC1CCN(C(F)(F)F)CC1, NCC1CC[NH+](C(F)(F)F)CC1, 9.115
- hydroxymethyl: NCC1CCN(CO)CC1, NCC1CC[NH+](CO)CC1, 10.011
- ethyl: CCN1CCC(CN)CC1, CC[NH+]1CCC(CN)CC1, 10.385
- fluoro: NCC1CCN(F)CC1, NCC1CC[NH+](F)CC1, 9.639
- cyclopropyl: NCC1CCN(C2CC2)CC1, NCC1CC[NH+](C2CC2)CC1, 10.144
- tert-butyl: CC(C)(C)N1CCC(CN)CC1, CC(C)(C)[NH+]1CCC(CN)CC1, 10.561
- acetamido: CC(=O)NN1CCC(CN)CC1, CC(=O)N[NH+]1CCC(CN)CC1, 9.922
- acetoxy: CC(=O)ON1CCC(CN)CC1, CC(=O)O[NH+]1CCC(CN)CC1, 9.891
- methylthio: CSN1CCC(CN)CC1, CS[NH+]1CCC(CN)CC1, 9.936
- ethynyl: C#CN1CCC(CN)CC1, C#C[NH+]1CCC(CN)CC1, 9.668
- methyl: CN1CCC(CN)CC1, C[NH+]1CCC(CN)CC1, 10.309
- chloro: NCC1CCN(Cl)CC1, NCC1CC[NH+](Cl)CC1, 9.708
- nitro: NCC1CCN([N+](=O)[O-])CC1, NCC1CC[NH+]([N+](=O)[O-])CC1, 8.799
- aminomethyl: NCC1CCN(CN)CC1, NCC1CC[NH+](CN)CC1, 10.305
- H: NCC1CCNCC1, NCC1CC[NH2+]CC1, 9.945
- bromo: NCC1CCN(Br)CC1, NCC1CC[NH+](Br)CC1, 9.791